**Computed reaction thermochemistry (isolated molecules, 298.15 K, from a machine-learned potential, ±3 kJ/mol)**

reaction: reaction enthalpy (kJ/mol); ΔG (kJ/mol); log10 K
CCCC(O)CSC + chlorine, ClCl -> CCCC(O)(Cl)CSC + hydrogen chloride, Cl: -146.1; -141.5; 24.8
CCCC(O)CSC + chlorine, ClCl -> CCCC(O)C(Cl)SC + hydrogen chloride, Cl: -116.1; -112.6; 19.7
CC#CC(N)C(=O)NC + hydrogen, [H][H] -> CC=CC(N)C(=O)NC: -171.0; -128.9; 22.6
CC#CC(N)C(=O)NC + methane, C -> C#CC(N)C(=O)NC + ethane, CC: 30.9; 31.7; -5.5